# Calculated electron affinities of radicals (gas phase, 298.15 K, machine-learned potential, ±0.6 kcal/mol)

radical	anion	electron affinity (kcal/mol)
[CH2]C(=O)NCN(C)C(=O)CC=O	[CH2-]C(=O)NCN(C)C(=O)CC=O	49.5
CC(=O)[N]CN(C)C(=O)CC=O	CC(=O)[N-]CN(C)C(=O)CC=O	77.4
CC(=O)NCN(C)C(=O)[CH]C=O	CC(=O)NCN(C)C(=O)[CH-]C=O	71.5
[CH2]C(=O)c1nccc(Cl)n1	[CH2-]C(=O)c1nccc(Cl)n1	51.1
[CH2]C(=O)c1c[nH]c2cc(Br)ccc12	[CH2-]C(=O)c1c[nH]c2cc(Br)ccc12	47.0
CC(=O)C1=C[N]c2cc(Br)ccc21	CC(=O)c1c[n-]c2cc(Br)ccc12	76.8
[NH]Cc1ccc2cc(CO)oc2c1	[NH-]Cc1ccc2cc(CO)oc2c1	26.7
NCc1ccc2cc(C[O])oc2c1	NCc1ccc2cc(C[O-])oc2c1	56.0